# Calculated electron affinities of radicals (isolated molecules, 298.15 K, ±0.7 kcal/mol)

radical,anion,electron affinity (kcal/mol)
N#Cc1ccc(CC(=O)[CH]C(O)C2CCC2)cc1,N#Cc1ccc(CC(=O)[CH-]C(O)C2CCC2)cc1,64.2
N#Cc1ccc([CH]C(=O)CC(O)C2CCC2)cc1,N#Cc1ccc([CH-]C(=O)CC(O)C2CCC2)cc1,69.8
N#Cc1ccc(CC(=O)CC([O])C2CCC2)cc1,N#Cc1ccc(CC(=O)CC([O-])C2CCC2)cc1,70.6